## Proton affinities (computed, isolated molecules, 298.15 K, ±2 kJ/mol)

### C=C(COC=CCC(=O)O)c1ccc(Cl)cc1

{"ion_formed": "C=C(COC=CCC(O)=[OH+])c1ccc(Cl)cc1", "atom": "O", "proton_affinity_kj_per_mol": 888}

### C=C(COC=CCC(C)=O)c1ccco1

{"ion_formed": "C=C(COC=CCC(C)=[OH+])c1ccco1", "atom": "O", "proton_affinity_kj_per_mol": 898}

### C=C(COC=CCC)C(=O)OC

{"ion_formed": "C=C(COC=CCC)C(=[OH+])OC", "atom": "O", "proton_affinity_kj_per_mol": 878}

### C=C(COC=CCF)P(C)C

{"ion_formed": "C=C(COC=CCF)[PH+](C)C", "atom": "P", "proton_affinity_kj_per_mol": 962}
{"ion_formed": "C=C(C[OH+]C=CCF)P(C)C", "atom": "O", "proton_affinity_kj_per_mol": 832}

### C=C(COC=CCN)OC

{"ion_formed": "C=C(COC=CC[NH3+])OC", "atom": "N", "proton_affinity_kj_per_mol": 977}

### C=C(COC=CCO)C1CO1

{"ion_formed": "C=C(COC=CC[OH2+])C1CO1", "atom": "O", "proton_affinity_kj_per_mol": 903}
{"ion_formed": "C=C(COC=CCO)C1C[OH+]1", "atom": "O", "proton_affinity_kj_per_mol": 873}
{"ion_formed": "C=C(C[OH+]C=CCO)C1CO1", "atom": "O", "proton_affinity_kj_per_mol": 856}

### C=C(COC=CCO)[N+](=O)[O-]

{"ion_formed": "C=C(COC=CC[OH2+])[N+](=O)[O-]", "atom": "O", "proton_affinity_kj_per_mol": 838}
{"ion_formed": "C=C(C[OH+]C=CCO)[N+](=O)[O-]", "atom": "O", "proton_affinity_kj_per_mol": 827}

### C=C(COC=CCOC)c1ccc(Cl)cc1

{"ion_formed": "C=C(COC=CC[OH+]C)c1ccc(Cl)cc1", "atom": "O", "proton_affinity_kj_per_mol": 887}
{"ion_formed": "C=C(C[OH+]C=CCOC)c1ccc(Cl)cc1", "atom": "O", "proton_affinity_kj_per_mol": 864}

### C=C(COC=CCOC)c1ccc(N)cc1

{"ion_formed": "C=C(COC=CCOC)c1ccc([NH3+])cc1", "atom": "N", "proton_affinity_kj_per_mol": 938}
{"ion_formed": "C=C(COC=CC[OH+]C)c1ccc(N)cc1", "atom": "O", "proton_affinity_kj_per_mol": 913}

### C=C(COC=CCOC)c1ccncc1

{"ion_formed": "C=C(COC=CCOC)c1cc[nH+]cc1", "atom": "N", "proton_affinity_kj_per_mol": 968}
{"ion_formed": "C=C(COC=CC[OH+]C)c1ccncc1", "atom": "O", "proton_affinity_kj_per_mol": 884}
{"ion_formed": "C=C(C[OH+]C=CCOC)c1ccncc1", "atom": "O", "proton_affinity_kj_per_mol": 868}

### C=C(COC=CCl)c1ccc(C)cc1

{"ion_formed": "C=C(C[OH+]C=CCl)c1ccc(C)cc1", "atom": "O", "proton_affinity_kj_per_mol": 816}

### C=C(COC=CF)C(F)(F)F

{"ion_formed": "C=C(C[OH+]C=CF)C(F)(F)F", "atom": "O", "proton_affinity_kj_per_mol": 768}